Computed geometry and vibrations (isolated molecules, Å, at the energy minimum)

C=C[C@H](S/C=C\CC)c1ccc(N)cc1, C13H17NS:

32
C=C[C@H](S/C=C\CC)c1ccc(N)cc1 C13H17NS
C -2.9260 -1.3242 2.0102
C -1.4706 2.5765 -1.5991
H -4.3542 -4.1242 1.1270
H -1.2341 -1.7939 -1.4191
S 1.0215 -0.0851 -0.6935
H -1.4873 0.5996 -2.3107
C 5.0657 1.1842 0.5716
H -1.9261 2.9976 -2.4833
H 1.2606 2.1435 -1.6055
C -3.1587 -2.4929 1.2851
C -2.0957 -0.3351 1.5013
H -4.6294 -3.2094 2.4852
H -0.4651 1.3816 0.4823
H -1.2192 3.2548 -0.7939
C -0.6203 0.6298 -0.2920
H -1.9285 0.5649 2.0788
H 3.6244 -0.2972 -0.0559
C -1.4786 -0.4781 0.2617
H -2.6968 -3.5514 -0.5254
H 3.6182 2.4612 -1.4298
C -2.5356 -2.6455 0.0446
H 5.7966 0.4708 0.9492
H 4.4737 1.5437 1.4122
C 4.1690 0.5452 -0.4849
C 1.8780 1.3708 -1.1642
H 4.7908 0.1408 -1.2882
C 3.2019 1.5294 -1.0606
C -1.2346 1.2690 -1.4964
C -1.7112 -1.6502 -0.4583
N -3.9434 -3.5183 1.8172
H 5.6091 2.0340 0.1574
H -3.3940 -1.1918 2.9771

Harmonic vibrations (cm^-1): 20, 33, 36, 53, 61, 88, 117, 168, 196, 198, 241, 258, 273, 274, 339, 366, 388, 413, 418, 476, 525, 538, 573, 624, 646, 659, 714, 735, 757, 791, 806, 815, 828, 849, 870, 909, 932, 947, 965, 967, 973, 1012, 1033, 1045, 1090, 1098, 1120, 1141, 1148, 1195, 1200, 1243, 1245, 1285, 1301, 1307, 1318, 1336, 1348, 1361, 1392, 1414, 1455, 1474, 1487, 1506, 1512, 1558, 1633, 1657, 1661, 1675, 1681, 3026, 3037, 3067, 3074, 3112, 3120, 3140, 3142, 3164, 3169, 3170, 3170, 3185, 3187, 3237, 3568, 3671
Zero-point energy: 168.7 kcal/mol
Entropy at 298.15 K (vibrations below 60 cm^-1 counted as 60): 544.1 J/(mol K)
Rotational constants (GHz): 0.968, 0.237, 0.210

C=C[C@H](S/C=C/CC)c1ccc(OC)cc1, C14H18OS:

34
C=C[C@H](S/C=C/CC)c1ccc(OC)cc1 C14H18OS
H 1.9134 1.0824 -0.1249
C -0.0590 1.0838 1.7146
C 0.2654 1.3333 3.1623
H -3.3955 2.5644 -4.0681
C 1.6369 0.0776 0.1693
C 1.9614 -2.2957 -0.0332
H 3.2180 -2.7360 -2.3620
O 2.5419 -3.4225 -0.5242
H -2.1456 3.0851 -2.9347
H -0.5107 -1.5791 2.1723
C 1.1048 0.6124 3.9032
H 3.0879 -0.8183 -1.1296
H -1.4432 0.1503 -0.6347
H 3.9172 -4.2429 -1.7313
C 2.3106 -1.0032 -0.4045
H 4.4102 -2.6819 -1.0397
H -0.2402 2.1862 3.6018
H 0.6815 -3.5102 1.1728
C -3.2900 1.3761 -2.2546
C 3.5799 -3.2463 -1.4677
H 1.2875 0.8754 4.9350
H 1.6276 -0.2443 3.5019
H 0.2161 1.9763 1.1473
C -3.1593 2.6944 -3.0130
S -1.8878 0.9750 1.6124
H -3.8379 3.4442 -2.6065
C -3.0226 1.5422 -0.7915
C 0.2862 -1.4155 1.4594
C -2.0830 0.8651 -0.1267
C 0.6283 -0.1057 1.1033
H -3.6375 2.2571 -0.2534
H -4.3005 0.9833 -2.3927
H -2.6044 0.6337 -2.6658
C 0.9422 -2.4967 0.9031

Harmonic vibrations (cm^-1): 19, 30, 36, 71, 76, 95, 107, 120, 140, 176, 192, 197, 236, 264, 278, 302, 367, 377, 396, 421, 436, 455, 499, 550, 572, 619, 645, 738, 762, 774, 809, 820, 826, 841, 850, 864, 915, 944, 949, 973, 975, 986, 1022, 1030, 1049, 1079, 1093, 1097, 1127, 1145, 1183, 1194, 1196, 1213, 1229, 1254, 1282, 1303, 1307, 1315, 1330, 1338, 1360, 1376, 1414, 1448, 1454, 1480, 1489, 1506, 1506, 1512, 1517, 1553, 1629, 1663, 1668, 1685, 3021, 3028, 3037, 3038, 3074, 3089, 3115, 3120, 3139, 3143, 3148, 3158, 3159, 3172, 3188, 3206, 3220, 3245
Zero-point energy: 178.8 kcal/mol
Entropy at 298.15 K (vibrations below 60 cm^-1 counted as 60): 565.3 J/(mol K)
Rotational constants (GHz): 0.548, 0.271, 0.201

C=C[C@H](S/C=C\CC)c1ccc(OC)cc1, C14H18OS:

34
C=C[C@H](S/C=C\CC)c1ccc(OC)cc1 C14H18OS
C 0.0712 0.3375 3.5613
H 2.1678 -1.3647 0.1897
H 0.3594 2.4936 -0.1661
C 2.1662 2.2092 -1.2773
H -4.0189 -2.2267 1.9501
C 3.1858 1.3213 -1.6020
H -5.8462 -2.3975 0.1507
H -5.4112 -2.4412 -1.5570
H -0.6980 0.9135 1.1458
H 2.1443 3.2095 -1.6806
H -2.9857 -2.2421 -0.9500
C -3.7152 -2.5727 -0.2090
H 3.9756 -0.6454 -1.3375
C 4.2665 2.9158 -2.9696
C -3.2985 -2.1026 1.1478
C 1.1505 1.7979 -0.4141
C -5.1069 -2.0691 -0.5800
H 0.4689 0.0792 4.5320
C 0.5502 -0.2129 2.4463
C 3.1782 0.0313 -1.0664
H 1.3479 -0.9451 2.4954
H -5.1268 -0.9804 -0.6091
C 1.1349 0.5232 0.1322
H -0.7270 1.0678 3.5259
O 4.2263 1.6113 -2.4267
H -1.9098 -1.2473 2.4839
C 0.0382 0.1121 1.0799
C 2.1660 -0.3590 -0.2101
S -0.8017 -1.3403 0.3331
H 5.1663 2.9610 -3.5737
H 4.3190 3.6692 -2.1818
C -2.1227 -1.5499 1.4659
H 3.3958 3.1094 -3.5983
H -3.7101 -3.6658 -0.2305

Harmonic vibrations (cm^-1): 18, 31, 36, 53, 58, 86, 90, 124, 158, 191, 194, 232, 240, 267, 277, 288, 356, 377, 409, 425, 464, 475, 540, 556, 578, 637, 658, 709, 732, 753, 784, 802, 805, 824, 845, 870, 910, 934, 944, 964, 967, 979, 1012, 1030, 1047, 1084, 1099, 1119, 1125, 1148, 1183, 1194, 1197, 1214, 1241, 1243, 1276, 1299, 1300, 1319, 1335, 1338, 1362, 1392, 1414, 1450, 1463, 1480, 1487, 1506, 1507, 1512, 1518, 1554, 1630, 1659, 1664, 1682, 3022, 3026, 3037, 3070, 3073, 3090, 3113, 3120, 3139, 3141, 3158, 3165, 3170, 3177, 3180, 3207, 3220, 3236
Zero-point energy: 178.8 kcal/mol
Entropy at 298.15 K (vibrations below 60 cm^-1 counted as 60): 567.2 J/(mol K)
Rotational constants (GHz): 0.877, 0.194, 0.174